Calculated positions (Å), a relaxed molecule. Atoms in the order of the SMILES, hydrogens last

**BrC/C=C\Oc1ccccc1**

atom x y z
Br1 2.02 -1.94 -3.59
C2 0.82 -2.64 -2.20
C3 -0.44 -1.86 -2.16
C4 -0.79 -1.06 -1.15
O5 -0.02 -0.97 -0.02
C6 -0.07 0.21 0.67
C7 0.16 0.14 2.04
C8 0.16 1.31 2.79
C9 -0.09 2.54 2.19
C10 -0.31 2.59 0.82
C11 -0.30 1.44 0.05
H12 1.37 -2.56 -1.27
H13 0.66 -3.67 -2.47
H14 -1.12 -1.93 -3.00
H15 -1.70 -0.49 -1.14
H16 0.34 -0.82 2.49
H17 0.34 1.25 3.86
H18 -0.09 3.44 2.78
H19 -0.49 3.55 0.34
H20 -0.44 1.48 -1.02

Bonds of each atom but hydrogen, with their lengths:
Br1: C2 1.97
C2: Br1 1.97, C3 1.48, H12 1.08, H13 1.08
C3: C2 1.48, C4 1.34, H14 1.08
C4: C3 1.34, O5 1.37, H15 1.07
O5: C4 1.37, C6 1.37
C6: O5 1.37, C7 1.39, C11 1.40
C7: C6 1.39, C8 1.39, H16 1.08
C8: C7 1.39, C9 1.39, H17 1.09
C9: C8 1.39, C10 1.39, H18 1.08
C10: C9 1.39, C11 1.38, H19 1.09
C11: C6 1.40, C10 1.38, H20 1.08

Double bond: C3=C4
Aromatic bonds: C6:C7, C6:C11, C7:C8, C8:C9, C9:C10, C10:C11

C3=C4 Z: C2 and O5 on the same side